Bonds broken and formed (calculated, isolated molecules, 298.15 K, bond dissociation enthalpies in kJ/mol, machine-learned potential, ±3 kJ/mol):

CC(C)(C)C1CCN(C2CC2)C(=O)C1 + ClCl → Cl + CC(C)(C)C1CCN(C2CC2Cl)C(=O)C1
Broken: H-C in CC(C)(C)C1CCN(C2CC2)C(=O)C1 456.4, Cl-Cl in ClCl 242.0
Formed: H-Cl in Cl 431.1, C-Cl in CC(C)(C)C1CCN(C2CC2Cl)C(=O)C1 383.4
ΔH = 698.4 - 814.5 = -116.1 kJ/mol

CC(=O)NCNS(=O)(=O)c1cccc(Cl)c1 + [H][H] → CNS(=O)(=O)c1cccc(Cl)c1 + CC(N)=O
Broken: C-N in CC(=O)NCNS(=O)(=O)c1cccc(Cl)c1 403.5, H-H in [H][H] 435.4
Formed: C-H in CNS(=O)(=O)c1cccc(Cl)c1 401.4, N-H in CC(N)=O 466.9
ΔH = 838.9 - 868.3 = -29.4 kJ/mol